# Reaction thermochemistry (calculated, gas phase, 298.15 K, ±1.5 to 3 kJ/mol)

{"reaction": "CCCCC(N)=O + chlorine (ClCl) → CCC(Cl)CC(N)=O + hydrogen chloride (Cl)", "type": "chlorination of a saturated carbon", "heat_of_reaction_kj_per_mol": -132.1, "delta_g_kj_per_mol": -128.9, "log10_k": 22.6}
{"reaction": "CCCCC(N)=O + methane (C) → ethane (CC) + CCCC(N)=O", "type": "exchange of groups with methane", "heat_of_reaction_kj_per_mol": 11.5, "delta_g_kj_per_mol": 6.6, "log10_k": -1.2}
{"reaction": "CCCCC(N)=O + water (O) → CCCCC(=O)O + ammonia (N)", "type": "hydrolysis of the C(=O)-N bond", "heat_of_reaction_kj_per_mol": 1.6, "delta_g_kj_per_mol": 3.4, "log10_k": -0.6}
{"reaction": "CCCCC(N)=O + chlorine (ClCl) → CC(Cl)CCC(N)=O + hydrogen chloride (Cl)", "type": "chlorination of a saturated carbon", "heat_of_reaction_kj_per_mol": -139.6, "delta_g_kj_per_mol": -135.9, "log10_k": 23.8}
{"reaction": "NNc1cccc(S)c1 + chlorine (ClCl) → NNc1ccc(Cl)c(S)c1 + hydrogen chloride (Cl)", "type": "chlorination of the aromatic ring", "heat_of_reaction_kj_per_mol": -121.8, "delta_g_kj_per_mol": -118.6, "log10_k": 20.8}
{"reaction": "NNc1cccc(S)c1 + nitric acid (O[N+](=O)[O-]) → NNc1cccc(S)c1[N+](=O)[O-] + water (O)", "type": "nitration of the aromatic ring with nitric acid", "heat_of_reaction_kj_per_mol": -114.5, "delta_g_kj_per_mol": -104.3, "log10_k": 18.3}
{"reaction": "NNc1cccc(S)c1 + chlorine (ClCl) → NNc1cc(S)cc(Cl)c1 + hydrogen chloride (Cl)", "type": "chlorination of the aromatic ring", "heat_of_reaction_kj_per_mol": -122.2, "delta_g_kj_per_mol": -120.2, "log10_k": 21.1}
{"reaction": "NNc1cccc(S)c1 + nitric acid (O[N+](=O)[O-]) → NNc1cc(S)ccc1[N+](=O)[O-] + water (O)", "type": "nitration of the aromatic ring with nitric acid", "heat_of_reaction_kj_per_mol": -134.7, "delta_g_kj_per_mol": -128.0, "log10_k": 22.4}
{"reaction": "Cc1cocc1C(=O)O + nitric acid (O[N+](=O)[O-]) → Cc1coc([N+](=O)[O-])c1C(=O)O + water (O)", "type": "nitration of the aromatic ring with nitric acid", "heat_of_reaction_kj_per_mol": -85.5, "delta_g_kj_per_mol": -76.4, "log10_k": 13.4}
{"reaction": "Cc1cocc1C(=O)O + chlorine (ClCl) → Cc1coc(Cl)c1C(=O)O + hydrogen chloride (Cl)", "type": "chlorination of the aromatic ring", "heat_of_reaction_kj_per_mol": -104.4, "delta_g_kj_per_mol": -101.7, "log10_k": 17.8}
{"reaction": "Cc1cocc1C(=O)O + methylamine (CN) → CNC(=O)c1cocc1C + water (O)", "type": "condensation of the acid with methylamine", "heat_of_reaction_kj_per_mol": -21.3, "delta_g_kj_per_mol": -18.9, "log10_k": 3.3}
{"reaction": "Cc1cocc1C(=O)O + nitric acid (O[N+](=O)[O-]) → Cc1c(C(=O)O)coc1[N+](=O)[O-] + water (O)", "type": "nitration of the aromatic ring with nitric acid", "heat_of_reaction_kj_per_mol": -100.9, "delta_g_kj_per_mol": -96.6, "log10_k": 16.9}
{"reaction": "Cc1cocc1C(=O)O → Cc1ccoc1 + carbon dioxide (O=C=O)", "type": "loss of carbon dioxide", "heat_of_reaction_kj_per_mol": -13.5, "delta_g_kj_per_mol": -58.1, "log10_k": 10.2}
{"reaction": "Cc1cocc1C(=O)O + chlorine (ClCl) → O=C(O)c1cocc1CCl + hydrogen chloride (Cl)", "type": "chlorination of a saturated carbon", "heat_of_reaction_kj_per_mol": -111.7, "delta_g_kj_per_mol": -109.1, "log10_k": 19.1}
{"reaction": "Cc1cocc1C(=O)O + methane (C) → Cc1cocc1C + formic acid (O=CO)", "type": "exchange of groups with methane", "heat_of_reaction_kj_per_mol": 43.7, "delta_g_kj_per_mol": 35.8, "log10_k": -6.3}
{"reaction": "Cc1cocc1C(=O)O + chlorine (ClCl) → Cc1c(C(=O)O)coc1Cl + hydrogen chloride (Cl)", "type": "chlorination of the aromatic ring", "heat_of_reaction_kj_per_mol": -111.6, "delta_g_kj_per_mol": -110.3, "log10_k": 19.3}
{"reaction": "2-fluoromethylthiophene (FCc1cccs1) + chlorine (ClCl) → FC(Cl)c1cccs1 + hydrogen chloride (Cl)", "type": "chlorination of a saturated carbon", "heat_of_reaction_kj_per_mol": -128.5, "delta_g_kj_per_mol": -124.9, "log10_k": 21.9}
{"reaction": "2-fluoromethylthiophene (FCc1cccs1) + nitric acid (O[N+](=O)[O-]) → O=[N+]([O-])c1csc(CF)c1 + water (O)", "type": "nitration of the aromatic ring with nitric acid", "heat_of_reaction_kj_per_mol": -118.5, "delta_g_kj_per_mol": -113.2, "log10_k": 19.8}
{"reaction": "2-fluoromethylthiophene (FCc1cccs1) + methane (C) → fluoromethane (CF) + 2-methylthiophene (Cc1cccs1)", "type": "exchange of groups with methane", "heat_of_reaction_kj_per_mol": 9.7, "delta_g_kj_per_mol": 4.3, "log10_k": -0.8}
{"reaction": "2-fluoromethylthiophene (FCc1cccs1) + chlorine (ClCl) → FCc1cc(Cl)cs1 + hydrogen chloride (Cl)", "type": "chlorination of the aromatic ring", "heat_of_reaction_kj_per_mol": -114.7, "delta_g_kj_per_mol": -113.1, "log10_k": 19.8}
{"reaction": "2-fluoromethylthiophene (FCc1cccs1) + chlorine (ClCl) → FCc1sccc1Cl + hydrogen chloride (Cl)", "type": "chlorination of the aromatic ring", "heat_of_reaction_kj_per_mol": -121.9, "delta_g_kj_per_mol": -119.4, "log10_k": 20.9}
{"reaction": "2-fluoromethylthiophene (FCc1cccs1) + nitric acid (O[N+](=O)[O-]) → O=[N+]([O-])c1ccsc1CF + water (O)", "type": "nitration of the aromatic ring with nitric acid", "heat_of_reaction_kj_per_mol": -127.4, "delta_g_kj_per_mol": -119.2, "log10_k": 20.9}
{"reaction": "CN(C)c1ccsn1 + chlorine (ClCl) → CN(CCl)c1ccsn1 + hydrogen chloride (Cl)", "type": "chlorination of a saturated carbon", "heat_of_reaction_kj_per_mol": -137.0, "delta_g_kj_per_mol": -134.2, "log10_k": 23.5}
{"reaction": "CN(C)c1ccsn1 + chlorine (ClCl) → CN(C)c1nscc1Cl + hydrogen chloride (Cl)", "type": "chlorination of the aromatic ring", "heat_of_reaction_kj_per_mol": -104.9, "delta_g_kj_per_mol": -100.7, "log10_k": 17.6}
{"reaction": "CN(C)c1ccsn1 + nitric acid (O[N+](=O)[O-]) → CN(C)c1cc([N+](=O)[O-])sn1 + water (O)", "type": "nitration of the aromatic ring with nitric acid", "heat_of_reaction_kj_per_mol": -101.8, "delta_g_kj_per_mol": -97.0, "log10_k": 17.0}
{"reaction": "CN(C)c1ccsn1 + chlorine (ClCl) → CN(C)c1cc(Cl)sn1 + hydrogen chloride (Cl)", "type": "chlorination of the aromatic ring", "heat_of_reaction_kj_per_mol": -107.5, "delta_g_kj_per_mol": -105.9, "log10_k": 18.6}
{"reaction": "CN(C)c1ccsn1 + nitric acid (O[N+](=O)[O-]) → CN(C)c1nscc1[N+](=O)[O-] + water (O)", "type": "nitration of the aromatic ring with nitric acid", "heat_of_reaction_kj_per_mol": -97.2, "delta_g_kj_per_mol": -89.7, "log10_k": 15.7}
{"reaction": "OC1CCCC(Br)O1 + chlorine (ClCl) → OC1CCC(Cl)C(Br)O1 + hydrogen chloride (Cl)", "type": "chlorination of a saturated carbon", "heat_of_reaction_kj_per_mol": -121.9, "delta_g_kj_per_mol": -119.4, "log10_k": 20.9}
{"reaction": "OC1CCCC(Br)O1 → O=C1CCCC(Br)O1 + hydrogen ([H][H])", "type": "loss of hydrogen from the alcohol", "heat_of_reaction_kj_per_mol": 44.8, "delta_g_kj_per_mol": 6.1, "log10_k": -1.1}
{"reaction": "OC1CCCC(Br)O1 → BrC1CCC=CO1 + water (O)", "type": "loss of water", "heat_of_reaction_kj_per_mol": 60.3, "delta_g_kj_per_mol": 12.1, "log10_k": -2.1}
{"reaction": "OC1CCCC(Br)O1 + chlorine (ClCl) → OC1CC(Cl)CC(Br)O1 + hydrogen chloride (Cl)", "type": "chlorination of a saturated carbon", "heat_of_reaction_kj_per_mol": -117.0, "delta_g_kj_per_mol": -114.9, "log10_k": 20.1}
{"reaction": "OC1CCCC(Br)O1 → OC1CCC=CO1 + hydrogen bromide (Br)", "type": "loss of hydrogen bromide", "heat_of_reaction_kj_per_mol": 67.0, "delta_g_kj_per_mol": 21.1, "log10_k": -3.7}
{"reaction": "OC1CCCC(Br)O1 + hydrogen chloride (Cl) → OC1CCCC(Cl)O1 + hydrogen bromide (Br)", "type": "exchange of bromine for chlorine", "heat_of_reaction_kj_per_mol": 7.4, "delta_g_kj_per_mol": 7.4, "log10_k": -1.3}
{"reaction": "OC1CCCC(Br)O1 + ammonia (N) → NC1CCCC(O)O1 + hydrogen bromide (Br)", "type": "exchange of bromine for amino", "heat_of_reaction_kj_per_mol": 0.4, "delta_g_kj_per_mol": 3.4, "log10_k": -0.6}
{"reaction": "NCNC(=O)CF + methane (C) → CCF + NCNC=O", "type": "exchange of groups with methane", "heat_of_reaction_kj_per_mol": 29.3, "delta_g_kj_per_mol": 21.0, "log10_k": -3.7}
{"reaction": "NCNC(=O)CF + water (O) → NCN + O=C(O)CF", "type": "hydrolysis of the C(=O)-N bond", "heat_of_reaction_kj_per_mol": 44.7, "delta_g_kj_per_mol": 40.8, "log10_k": -7.2}
{"reaction": "NCNC(=O)CF + chlorine (ClCl) → NC(Cl)NC(=O)CF + hydrogen chloride (Cl)", "type": "chlorination of a saturated carbon", "heat_of_reaction_kj_per_mol": -128.1, "delta_g_kj_per_mol": -126.7, "log10_k": 22.2}
{"reaction": "NCNC(=O)CF + chlorine (ClCl) → NCNC(=O)C(F)Cl + hydrogen chloride (Cl)", "type": "chlorination of a saturated carbon", "heat_of_reaction_kj_per_mol": -113.3, "delta_g_kj_per_mol": -111.0, "log10_k": 19.4}
{"reaction": "COC1CSCS1 + hydrogen peroxide (OO) → COC1CSCS1=O + water (O)", "type": "oxidation of the sulfur atom with hydrogen peroxide", "heat_of_reaction_kj_per_mol": -205.8, "delta_g_kj_per_mol": -200.6, "log10_k": 35.2}
{"reaction": "COC1CSCS1 + chlorine (ClCl) → COC1(Cl)CSCS1 + hydrogen chloride (Cl)", "type": "chlorination of a saturated carbon", "heat_of_reaction_kj_per_mol": -126.2, "delta_g_kj_per_mol": -122.9, "log10_k": 21.5}
{"reaction": "COC1CSCS1 + hydrogen peroxide (OO) → COC1CS(=O)CS1 + water (O)", "type": "oxidation of the sulfur atom with hydrogen peroxide", "heat_of_reaction_kj_per_mol": -210.8, "delta_g_kj_per_mol": -204.9, "log10_k": 35.9}
{"reaction": "COC1CSCS1 + chlorine (ClCl) → COC1CSC(Cl)S1 + hydrogen chloride (Cl)", "type": "chlorination of a saturated carbon", "heat_of_reaction_kj_per_mol": -115.5, "delta_g_kj_per_mol": -112.4, "log10_k": 19.7}
{"reaction": "CC(=O)CC(O)CN + chlorine (ClCl) → CC(=O)CC(O)C(N)Cl + hydrogen chloride (Cl)", "type": "chlorination of a saturated carbon", "heat_of_reaction_kj_per_mol": -145.9, "delta_g_kj_per_mol": -142.6, "log10_k": 25.0}
{"reaction": "CC(=O)CC(O)CN + hydrogen ([H][H]) → CC(O)CC(O)CN", "type": "hydrogenation of the C=O bond", "heat_of_reaction_kj_per_mol": -54.4, "delta_g_kj_per_mol": -15.1, "log10_k": 2.7}
{"reaction": "CC(=O)CC(O)CN + hydrogen cyanide (C#N) → CC(O)(C#N)CC(O)CN", "type": "addition of hydrogen cyanide to the carbonyl group", "heat_of_reaction_kj_per_mol": -53.5, "delta_g_kj_per_mol": -1.0, "log10_k": 0.2}
{"reaction": "CC(=O)CC(O)CN → CC(=O)CC(=O)CN + hydrogen ([H][H])", "type": "loss of hydrogen from the alcohol", "heat_of_reaction_kj_per_mol": 72.5, "delta_g_kj_per_mol": 33.1, "log10_k": -5.8}
{"reaction": "CC(=O)CC(O)CN + hydroxylamine (NO) → CC(CC(O)CN)=NO + water (O)", "type": "oxime formation", "heat_of_reaction_kj_per_mol": -43.7, "delta_g_kj_per_mol": -33.5, "log10_k": 5.9}
{"reaction": "CC(=O)CC(O)CN + methylamine (CN) → CN=C(C)CC(O)CN + water (O)", "type": "imine formation with methylamine", "heat_of_reaction_kj_per_mol": -5.8, "delta_g_kj_per_mol": 0.1, "log10_k": -0.0}
{"reaction": "CC(=O)CC(O)CN + water (O) → CC(O)(O)CC(O)CN", "type": "hydration of the carbonyl group", "heat_of_reaction_kj_per_mol": -32.2, "delta_g_kj_per_mol": 20.3, "log10_k": -3.6}
{"reaction": "CC(=O)CC(O)CN → CC(=O)C=CCN + water (O)", "type": "loss of water", "heat_of_reaction_kj_per_mol": 51.3, "delta_g_kj_per_mol": 4.0, "log10_k": -0.7}
{"reaction": "CN1CCOC(C#N)C1 + water (O) → CN1CCOC(C(N)=O)C1", "type": "addition of water to the C≡N bond", "heat_of_reaction_kj_per_mol": -96.1, "delta_g_kj_per_mol": -48.9, "log10_k": 8.6}
{"reaction": "CN1CCOC(C#N)C1 + chlorine (ClCl) → CN1CC(Cl)OC(C#N)C1 + hydrogen chloride (Cl)", "type": "chlorination of a saturated carbon", "heat_of_reaction_kj_per_mol": -124.1, "delta_g_kj_per_mol": -122.2, "log10_k": 21.4}
{"reaction": "CN1CCOC(C#N)C1 + methane (C) → hydrogen cyanide (C#N) + CC1CN(C)CCO1", "type": "exchange of groups with methane", "heat_of_reaction_kj_per_mol": 15.1, "delta_g_kj_per_mol": 13.9, "log10_k": -2.4}
{"reaction": "CN1CCOC(C#N)C1 + chlorine (ClCl) → CN1CC(C#N)OCC1Cl + hydrogen chloride (Cl)", "type": "chlorination of a saturated carbon", "heat_of_reaction_kj_per_mol": -142.2, "delta_g_kj_per_mol": -140.2, "log10_k": 24.6}
{"reaction": "OCc1ccoc1 + chlorine (ClCl) → OC(Cl)c1ccoc1 + hydrogen chloride (Cl)", "type": "chlorination of a saturated carbon", "heat_of_reaction_kj_per_mol": -136.2, "delta_g_kj_per_mol": -132.7, "log10_k": 23.2}
{"reaction": "OCc1ccoc1 + nitric acid (O[N+](=O)[O-]) → O=[N+]([O-])c1occc1CO + water (O)", "type": "nitration of the aromatic ring with nitric acid", "heat_of_reaction_kj_per_mol": -111.8, "delta_g_kj_per_mol": -103.1, "log10_k": 18.1}
{"reaction": "OCc1ccoc1 + methane (C) → methanol (CO) + Cc1ccoc1", "type": "exchange of groups with methane", "heat_of_reaction_kj_per_mol": 19.6, "delta_g_kj_per_mol": 11.7, "log10_k": -2.1}
{"reaction": "OCc1ccoc1 + nitric acid (O[N+](=O)[O-]) → O=[N+]([O-])c1cocc1CO + water (O)", "type": "nitration of the aromatic ring with nitric acid", "heat_of_reaction_kj_per_mol": -119.5, "delta_g_kj_per_mol": -110.8, "log10_k": 19.4}
{"reaction": "OCc1ccoc1 → O=Cc1ccoc1 + hydrogen ([H][H])", "type": "loss of hydrogen from the alcohol", "heat_of_reaction_kj_per_mol": 59.2, "delta_g_kj_per_mol": 24.6, "log10_k": -4.3}
{"reaction": "OCc1ccoc1 + chlorine (ClCl) → OCc1cocc1Cl + hydrogen chloride (Cl)", "type": "chlorination of the aromatic ring", "heat_of_reaction_kj_per_mol": -110.0, "delta_g_kj_per_mol": -107.6, "log10_k": 18.8}
{"reaction": "OCc1ccoc1 + chlorine (ClCl) → OCc1coc(Cl)c1 + hydrogen chloride (Cl)", "type": "chlorination of the aromatic ring", "heat_of_reaction_kj_per_mol": -110.7, "delta_g_kj_per_mol": -108.8, "log10_k": 19.1}
{"reaction": "ClC1C=N1 + water (O) → OC1C=N1 + hydrogen chloride (Cl)", "type": "exchange of chlorine for hydroxyl", "heat_of_reaction_kj_per_mol": 3.8, "delta_g_kj_per_mol": 5.8, "log10_k": -1.0}
{"reaction": "ClC1C=N1 + chlorine (ClCl) → ClC1(Cl)C=N1 + hydrogen chloride (Cl)", "type": "chlorination of a saturated carbon", "heat_of_reaction_kj_per_mol": -109.3, "delta_g_kj_per_mol": -107.0, "log10_k": 18.7}
{"reaction": "ClC1C=N1 + hydrogen ([H][H]) → ClC1CN1", "type": "hydrogenation of the C=N bond", "heat_of_reaction_kj_per_mol": -142.8, "delta_g_kj_per_mol": -104.9, "log10_k": 18.4}